## Calculated geometry and vibrations (gas phase, Å, at the energy minimum)

### CC(=O)N[C@H](O)C(=O)OCC(N)=O, C6H10N2O5

23
CC(=O)N[C@H](O)C(=O)OCC(N)=O
N -1.75 -0.53 -0.64
H -3.35 1.62 1.04
H 2.16 2.09 1.69
H 2.97 -1.05 -0.56
C -0.90 -1.68 -0.49
H -2.33 2.48 -0.10
H -2.51 -0.60 -1.29
H 2.78 0.22 -1.79
O 1.14 -1.88 0.73
H -0.70 -2.68 1.12
O -0.90 0.55 1.14
C -1.74 0.48 0.26
N 1.87 1.44 0.97
O -1.39 -2.57 0.45
H 0.93 1.08 0.99
O 4.01 1.26 0.25
O 1.04 -0.39 -0.95
H -0.86 -2.16 -1.47
C 0.54 -1.31 -0.13
C -2.81 1.53 0.10
C 2.84 0.93 0.20
C 2.45 -0.13 -0.82
H -3.51 1.31 -0.70

Harmonic vibrations (cm^-1): 30, 33, 61, 75, 104, 109, 149, 153, 214, 273, 310, 345, 356, 379, 442, 459, 474, 516, 527, 559, 584, 625, 647, 694, 711, 827, 861, 880, 978, 1031, 1038, 1048, 1063, 1111, 1126, 1154, 1254, 1284, 1302, 1317, 1382, 1389, 1409, 1428, 1453, 1470, 1480, 1498, 1570, 1651, 1740, 1767, 1806, 3050, 3062, 3104, 3148, 3154, 3172, 3531, 3661, 3694, 3731
Zero-point energy: 469 kJ/mol
Entropy at 298.15 K (vibrations below 60 cm^-1 counted as 60): 493.4 J/(mol K)
Rotational constants (GHz): 1.239, 0.561, 0.446

### CC(C)(C/C=N\O)[C@]1(Cl)CCOC1, C9H16ClNO2

29
CC(C)(C/C=N\O)[C@]1(Cl)CCOC1
H 0.60 -0.46 -2.26
C -0.15 -0.07 -1.57
H -2.68 -0.79 0.84
N 3.29 -0.53 -1.68
H -2.40 0.42 -0.42
C -2.71 1.29 1.51
C -0.05 -2.06 -0.10
C -0.46 1.68 1.04
O -1.66 2.26 1.51
H 0.32 -2.49 0.82
H -0.14 1.02 -1.67
H 2.84 -2.00 -0.45
Cl -0.47 -0.56 2.53
H 1.85 -0.46 1.21
H -0.20 2.12 0.07
H -1.11 -2.29 -0.19
C -0.72 0.18 0.88
O 3.01 0.82 -1.95
H -3.61 1.77 1.14
H -2.89 0.94 2.53
C 0.18 -0.54 -0.15
C -2.22 0.17 0.62
C 1.65 -0.21 0.17
H -1.12 -0.44 -1.90
H 0.46 -2.53 -0.94
C 2.63 -0.97 -0.68
H 1.83 0.86 0.04
H 0.35 1.88 1.74
H 3.59 1.00 -2.69

Harmonic vibrations (cm^-1): 46, 59, 67, 89, 140, 189, 204, 236, 243, 275, 302, 304, 339, 356, 366, 378, 414, 432, 456, 519, 619, 656, 674, 703, 799, 848, 893, 903, 914, 932, 935, 961, 980, 1004, 1015, 1026, 1038, 1080, 1128, 1141, 1159, 1196, 1211, 1233, 1250, 1267, 1272, 1306, 1329, 1331, 1355, 1377, 1398, 1406, 1411, 1429, 1482, 1489, 1491, 1502, 1512, 1519, 1526, 1536, 1709, 3037, 3043, 3049, 3051, 3058, 3076, 3108, 3108, 3114, 3124, 3126, 3132, 3134, 3144, 3176, 3846
Zero-point energy: 650 kJ/mol
Entropy at 298.15 K (vibrations below 60 cm^-1 counted as 60): 489.1 J/(mol K)
Rotational constants (GHz): 1.222, 0.440, 0.405

### O[C@H]([C@H]1CO1)[C@H](O)Cc1ccc(C(F)(F)F)cc1, C12H13F3O3

31
O[C@H]([C@H]1CO1)[C@H](O)Cc1ccc(C(F)(F)F)cc1
H -1.36 -1.74 0.81
C -0.50 1.50 1.03
H 2.12 -2.02 -2.68
C -0.56 -0.83 -0.96
H 0.29 -3.58 0.85
C 0.33 -2.83 0.07
H -1.47 1.63 2.68
H -1.87 0.51 -1.98
C 0.43 -0.93 -1.94
F 3.33 -3.69 0.01
C 0.30 2.69 1.49
C -0.32 3.91 1.97
C -0.60 -1.80 0.04
C 2.34 -4.00 -0.84
H -1.40 3.99 1.98
H 0.11 0.60 1.16
C -1.53 0.31 -0.97
O 0.22 2.94 2.89
F 2.91 -4.23 -2.03
O -1.70 1.38 1.78
H 0.47 -0.19 -2.73
H -2.40 0.08 -0.36
F 1.82 -5.15 -0.41
C 1.37 -1.96 -1.92
H -2.48 2.59 0.06
H 1.31 2.74 1.08
H 0.23 4.84 1.92
O -1.80 2.69 -0.62
C 1.31 -2.91 -0.91
H -0.02 1.85 -1.03
C -0.91 1.61 -0.44

Harmonic vibrations (cm^-1): 7, 28, 31, 42, 82, 93, 115, 165, 191, 220, 260, 265, 282, 337, 349, 369, 411, 418, 425, 428, 469, 502, 530, 584, 608, 618, 646, 649, 714, 752, 774, 818, 833, 848, 860, 867, 891, 964, 977, 991, 994, 1008, 1038, 1073, 1091, 1102, 1107, 1125, 1148, 1162, 1174, 1176, 1199, 1206, 1208, 1229, 1236, 1278, 1298, 1335, 1344, 1348, 1359, 1374, 1386, 1419, 1443, 1451, 1462, 1496, 1535, 1560, 1628, 1669, 3019, 3052, 3058, 3110, 3132, 3143, 3176, 3182, 3208, 3213, 3231, 3758, 3789
Zero-point energy: 629 kJ/mol
Entropy at 298.15 K (vibrations below 60 cm^-1 counted as 60): 547.6 J/(mol K)
Rotational constants (GHz): 0.888, 0.170, 0.159

### O[C@H]([C@@H](O)Cc1ccc(C(F)(F)F)cc1)[C@H]1CO1, C12H13F3O3

31
O[C@H]([C@@H](O)Cc1ccc(C(F)(F)F)cc1)[C@H]1CO1
H 2.87 0.57 1.21
C -1.77 -0.60 -0.05
F -3.66 3.47 1.39
O 4.10 -0.91 0.31
H 0.77 -0.64 0.92
H 4.46 -0.95 2.41
C -2.92 1.45 0.44
O 2.41 -1.12 -1.95
H 0.16 -0.37 -2.76
C -0.98 0.05 -0.99
O 1.54 -2.41 0.30
C 0.11 -0.69 -1.72
H 3.28 -1.05 -1.54
H -2.29 3.17 -0.68
F -5.15 2.21 0.48
C -2.14 2.12 -0.50
H 1.97 -2.68 -0.52
H -0.09 -1.76 -1.71
C 2.88 -0.49 0.95
H 1.69 0.63 -1.09
H -0.57 1.93 -1.95
C -1.18 1.42 -1.21
C 1.48 -0.45 -1.11
F -4.27 1.65 2.36
C 1.61 -1.00 0.32
C -2.74 0.09 0.66
C 3.81 -1.37 1.64
H 3.57 -2.42 1.71
H -1.62 -1.65 0.13
H -3.35 -0.42 1.40
C -4.00 2.20 1.17

Harmonic vibrations (cm^-1): 5, 30, 35, 43, 80, 96, 121, 173, 201, 226, 252, 271, 296, 336, 348, 373, 408, 420, 429, 438, 473, 532, 583, 585, 607, 619, 646, 652, 741, 755, 773, 779, 834, 847, 860, 868, 899, 968, 979, 982, 995, 1010, 1039, 1063, 1091, 1094, 1116, 1123, 1143, 1163, 1178, 1184, 1194, 1206, 1207, 1236, 1270, 1286, 1288, 1328, 1339, 1352, 1358, 1365, 1389, 1425, 1439, 1448, 1461, 1494, 1526, 1561, 1629, 1669, 3002, 3062, 3065, 3115, 3129, 3135, 3176, 3181, 3208, 3211, 3237, 3748, 3761
Zero-point energy: 630 kJ/mol
Entropy at 298.15 K (vibrations below 60 cm^-1 counted as 60): 544.6 J/(mol K)
Rotational constants (GHz): 0.948, 0.165, 0.158

### CCc1nccc(-c2ccc(F)cc2)n1, C12H11FN2

26
CCc1nccc(-c2ccc(F)cc2)n1
C -2.08 -2.91 -1.98
C -1.56 -1.44 -0.04
N -0.81 -0.35 -0.24
H -1.17 -2.62 -2.49
H -0.42 -2.66 2.73
H -2.79 -0.89 -1.67
H 1.55 1.40 2.48
C 1.77 2.83 -1.11
C -2.58 -1.78 -1.08
H -1.88 -3.80 -1.38
C 2.44 3.42 -0.05
H -3.50 -2.09 -0.58
F 3.18 4.52 -0.28
N -1.46 -2.28 1.00
H 2.91 3.42 2.03
H -2.83 -3.16 -2.73
H 0.46 1.21 -1.65
C 0.93 1.15 0.43
H 1.08 -0.69 2.51
H 1.85 3.25 -2.09
C 1.62 1.78 1.47
C 0.31 -0.88 1.78
C 1.01 1.69 -0.85
C 0.12 -0.06 0.67
C 2.38 2.92 1.24
C -0.52 -1.98 1.89

Harmonic vibrations (cm^-1): 18, 36, 69, 110, 132, 182, 226, 270, 289, 321, 350, 413, 422, 453, 491, 519, 572, 584, 642, 681, 713, 743, 798, 816, 829, 830, 844, 870, 878, 964, 989, 995, 1005, 1013, 1033, 1059, 1092, 1113, 1116, 1148, 1178, 1208, 1269, 1278, 1293, 1318, 1325, 1335, 1363, 1406, 1426, 1452, 1477, 1489, 1506, 1518, 1553, 1602, 1622, 1644, 1657, 3042, 3070, 3113, 3125, 3136, 3173, 3197, 3210, 3219, 3222, 3223
Zero-point energy: 540 kJ/mol
Entropy at 298.15 K (vibrations below 60 cm^-1 counted as 60): 468.0 J/(mol K)
Rotational constants (GHz): 1.568, 0.286, 0.247